# Computed conformers (isolated molecules, atoms numbered as in the SMILES, hydrogens last, machine-learned potential, ±0.004 eV)

## C1=C(c2cccs2)C[C@@H]1C1CCC1

conformer,shape,energy above the lowest (eV)
1,C1-C2-C3-C4 179°; C8-C9-C10-C11 -178°,0.000
2,C1-C2-C3-C4 178°; C8-C9-C10-C11 -160°,0.001
3,C1-C2-C3-C4 177°; C8-C9-C10-C11 -60°,0.017
4,C1-C2-C3-C4 -1°; C8-C9-C10-C11 -175°,0.034
5,C1-C2-C3-C4 -2°; C8-C9-C10-C11 -54°,0.036

## C1=C(c2cccs2)C[C@@H]1[C@H]1CO1

conformer,shape,energy above the lowest (eV)
1,C1-C2-C3-C4 179°; C8-C9-C10-C11 107°,0.000
2,C1-C2-C3-C4 179°; C8-C9-C10-C11 -127°,0.016
3,C1-C2-C3-C4 176°; C8-C9-C10-C11 -25°,0.029
4,C1-C2-C3-C4 -4°; C8-C9-C10-C11 107°,0.031
5,C1-C2-C3-C4 -4°; C8-C9-C10-C11 -127°,0.052